Conformers, computed (isolated molecules, atoms numbered as in the SMILES, hydrogens last, ±0.1 kcal/mol):

ClCc1cccc(/C=C\Cc2ccccc2)c1:

conformer	shape	relative energy (kcal/mol)
1	Cl1-C2-C3-C4 94°; C6-C7-C8-C9 -140°; C8-C9-C10-C11 -100°; C9-C10-C11-C12 -43°	0.00
2	Cl1-C2-C3-C4 -79°; C6-C7-C8-C9 -140°; C8-C9-C10-C11 -106°; C9-C10-C11-C12 -163°	0.46
3	Cl1-C2-C3-C4 -84°; C6-C7-C8-C9 37°; C8-C9-C10-C11 -105°; C9-C10-C11-C12 24°	0.70
4	Cl1-C2-C3-C4 -102°; C6-C7-C8-C9 137°; C8-C9-C10-C11 -127°; C9-C10-C11-C12 80°	0.97
5	Cl1-C2-C3-C4 91°; C6-C7-C8-C9 -51°; C8-C9-C10-C11 -116°; C9-C10-C11-C12 72°	1.22

O=C(Oc1nccc(B(O)O)c1NO)c1ccnnc1F:

conformer	shape	relative energy (kcal/mol)
1	O1-C2-O3-C4 -10°; C2-O3-C4-N5 81°; C7-C8-B9-O10 175°; C8-B9-O10-H24 -1°; C8-B9-O11-H25 180°	0.00
2	O1-C2-O3-C4 145°; C2-O3-C4-N5 -32°; C7-C8-B9-O10 -17°; C8-B9-O10-H24 178°; C8-B9-O11-H25 -1°	2.13
3	O1-C2-O3-C4 -13°; C2-O3-C4-N5 -72°; C7-C8-B9-O10 -117°; C8-B9-O10-H24 174°; C8-B9-O11-H25 9°	3.61
4	O1-C2-O3-C4 -8°; C2-O3-C4-N5 -78°; C7-C8-B9-O10 179°; C8-B9-O10-H24 180°; C8-B9-O11-H25 1°; hydrogen bond N13-H···O10 1.96 Å	5.00
5	O1-C2-O3-C4 4°; C2-O3-C4-N5 88°; C7-C8-B9-O10 -176°; C8-B9-O10-H24 -180°; C8-B9-O11-H25 -179°; hydrogen bond N13-H···O10 2.00 Å	6.43

CC(=O)Cc1ccc(CO)s1:

conformer	shape	relative energy (kcal/mol)
1	C1-C2-C4-C5 -72°; C2-C4-C5-C6 -70°; C7-C8-C9-O10 120°; C8-C9-O10-H21 -53°	0.00
2	C1-C2-C4-C5 -72°; C2-C4-C5-C6 -67°; C7-C8-C9-O10 -124°; C8-C9-O10-H21 51°	0.02
3	C1-C2-C4-C5 -65°; C2-C4-C5-C6 -66°; C7-C8-C9-O10 -117°; C8-C9-O10-H21 52°	0.02
4	C1-C2-C4-C5 48°; C2-C4-C5-C6 -112°; C7-C8-C9-O10 116°; C8-C9-O10-H21 -52°	0.03
5	C1-C2-C4-C5 -67°; C2-C4-C5-C6 -67°; C7-C8-C9-O10 -89°; C8-C9-O10-H21 -52°	0.83

CNc1cc(C(=O)O)c(NC(=O)c2ccccc2)c(S(C)(=O)=O)n1:

conformer	shape	relative energy (kcal/mol)
1	C1-N2-C3-C4 16°; C4-C5-C6-O7 -34°; C5-C6-O8-H30 180°; C5-C9-N10-C11 -46°; C9-N10-C11-O12 7°; hydrogen bond N10-H···O23 1.94 Å	0.00
2	C1-N2-C3-C4 10°; C4-C5-C6-O7 -132°; C5-C6-O8-H30 -179°; C5-C9-N10-C11 44°; C9-N10-C11-O12 -6°; hydrogen bond N10-H···O23 1.95 Å	0.44
3	C1-N2-C3-C4 173°; C4-C5-C6-O7 -34°; C5-C6-O8-H30 -179°; C5-C9-N10-C11 -43°; C9-N10-C11-O12 8°; hydrogen bond N10-H···O22 1.86 Å	0.56
4	C1-N2-C3-C4 171°; C4-C5-C6-O7 -33°; C5-C6-O8-H30 -180°; C5-C9-N10-C11 -47°; C9-N10-C11-O12 6°; hydrogen bond N10-H···O22 1.91 Å	0.78
5	C1-N2-C3-C4 -167°; C4-C5-C6-O7 132°; C5-C6-O8-H30 178°; C5-C9-N10-C11 -44°; C9-N10-C11-O12 11°; hydrogen bond N10-H···O22 1.94 Å	0.83

COc1cccc2oc(Sc3cccnn3)nc12:

conformer	shape	relative energy (kcal/mol)
1	C1-O2-C3-C4 0°; O8-C9-S10-C11 178°; C9-S10-C11-C12 1°	0.00
2	C1-O2-C3-C4 -172°; O8-C9-S10-C11 -178°; C9-S10-C11-C12 43°	1.02
3	C1-O2-C3-C4 176°; O8-C9-S10-C11 68°; C9-S10-C11-C12 -167°	1.82
4	C1-O2-C3-C4 -1°; O8-C9-S10-C11 69°; C9-S10-C11-C12 -168°	2.12